# Computed bonds broken and formed (gas phase, 298.15 K, bond dissociation enthalpies in kJ/mol, machine-learned potential, ±2 kJ/mol)

CC(=O)C1CC(C=O)CCC1=O + ClCl (chlorine) → O=CC1CCC(=O)C(C(=O)CCl)C1 + Cl (hydrogen chloride)
Broken: C-H in CC(=O)C1CC(C=O)CCC1=O 401.2, Cl-Cl in ClCl (chlorine) 242.0
Formed: C-Cl in O=CC1CCC(=O)C(C(=O)CCl)C1 317.7, H-Cl in Cl (hydrogen chloride) 431.1
ΔH = 643.2 - 748.8 = -105.6 kJ/mol